# Geometry of C=C[C@@H](O)O/C=C/c1ccc(C(F)(F)F)cc1, C12H11F3O2, calculated (gas phase, Å, at the energy minimum)

Rotational constants (GHz): 1.972, 0.135, 0.131

28
C=C[C@@H](O)O/C=C/c1ccc(C(F)(F)F)cc1 C12H11F3O2
C 1.0385 -4.6630 -3.2712
C 1.1758 -4.0926 -2.0775
C 0.7037 -2.7035 -1.7663
O -0.2386 -2.2176 -2.6686
O 0.2008 -2.7584 -0.4405
C 0.0011 -1.5748 0.1957
C 0.0646 -0.3435 -0.3263
C -0.1393 0.8649 0.4784
C -0.5842 2.0328 -0.1501
C -0.8218 3.1916 0.5740
C -0.6140 3.2006 1.9486
C -0.8234 4.4633 2.7252
F -1.1277 4.2209 4.0053
F 0.2754 5.2351 2.7299
F -1.8112 5.2077 2.2144
C -0.1521 2.0560 2.5901
C 0.0908 0.9036 1.8586
H 1.4035 -5.6625 -3.4522
H 0.5717 -4.1405 -4.0943
H 1.6620 -4.6098 -1.2613
H 1.5287 -1.9870 -1.7903
H -0.9357 -2.8766 -2.7433
H -0.2430 -1.7477 1.2345
H 0.1993 -0.2075 -1.3896
H -0.7574 2.0240 -1.2178
H -1.1744 4.0827 0.0753
H 0.0255 2.0701 3.6555
H 0.4813 0.0316 2.3641